**Computed vibrations of CCO[C@@H]1C[C@@H](C(C)=O)[C@@H]2CNC[C@@H]3OCOC[C@@]312, C14H23NO4 (isolated molecules, harmonic)**

Harmonic vibrations (cm^-1): 41, 59, 71, 74, 85, 116, 129, 152, 170, 177, 226, 235, 252, 259, 310, 328, 340, 362, 384, 398, 421, 434, 440, 478, 497, 539, 595, 604, 614, 647, 699, 710, 794, 823, 846, 850, 882, 920, 928, 945, 959, 970, 974, 986, 1008, 1022, 1038, 1048, 1063, 1082, 1088, 1104, 1112, 1132, 1141, 1160, 1170, 1179, 1190, 1195, 1210, 1216, 1224, 1227, 1246, 1255, 1276, 1285, 1302, 1308, 1316, 1326, 1340, 1356, 1369, 1375, 1381, 1392, 1398, 1401, 1409, 1420, 1435, 1445, 1454, 1473, 1484, 1486, 1488, 1493, 1502, 1508, 1513, 1517, 1522, 1534, 1770, 2947, 2960, 2991, 2992, 2997, 3027, 3028, 3039, 3043, 3047, 3049, 3060, 3065, 3072, 3103, 3110, 3117, 3128, 3130, 3132, 3150, 3161, 3545
Zero-point energy: 969.0 kJ/mol
Entropy at 298.15 K (vibrations below 60 cm^-1 counted as 60): 563.5 J/(mol K)
Rotational constants (GHz): 0.466, 0.333, 0.294